Computed positions (Å), relaxed molecules. Atoms in the order of the SMILES, hydrogens last

C1: at (1.865, 1.982, 0.313)
C2: at (0.819, 1.289, -0.143)
C3: at (0.226, 0.238, 0.753)
O4: at (0.812, -1.023, 0.419)
C5: at (0.347, -2.089, 1.093)
C6: at (-0.597, -2.129, 2.049)
B7: at (-0.978, -3.486, 2.680)
O8: at (-1.940, -3.620, 3.648)
O9: at (-0.343, -4.624, 2.271)
C10: at (0.177, 1.506, -1.503)
C11: at (1.019, 2.422, -2.386)
C12: at (-1.198, 2.160, -1.304)
C13: at (-0.011, 0.168, -2.226)
H14: at (2.256, 1.793, 1.304)
H15: at (2.365, 2.736, -0.275)
H16: at (-0.857, 0.164, 0.633)
H17: at (0.442, 0.460, 1.800)
H18: at (0.846, -2.991, 0.763)
H19: at (-1.079, -1.212, 2.365)
H20: at (-2.349, -2.791, 3.890)
H21: at (-0.675, -5.393, 2.737)
H22: at (0.538, 2.530, -3.358)
H23: at (1.118, 3.418, -1.952)
H24: at (2.016, 2.012, -2.543)
H25: at (-1.860, 1.538, -0.701)
H26: at (-1.097, 3.128, -0.813)
H27: at (-1.678, 2.312, -2.271)
H28: at (-0.659, -0.506, -1.668)
H29: at (-0.467, 0.344, -3.201)
H30: at (0.945, -0.334, -2.373)

SMILES: C=C(CO/C=C/B(O)O)C(C)(C)C

C1: at (-0.102, -2.111, -1.471)
O2: at (-1.320, -1.420, -1.276)
O3: at (-1.131, -0.115, -1.893)
C4: at (-1.381, 0.826, -0.861)
C5: at (-0.318, 0.799, 0.201)
C6: at (-0.556, 0.247, 1.452)
C7: at (0.480, 0.204, 2.379)
N8: at (1.709, 0.667, 2.141)
C9: at (1.928, 1.199, 0.934)
C10: at (0.960, 1.286, -0.057)
H11: at (-0.281, -3.104, -1.061)
H12: at (0.715, -1.628, -0.936)
H13: at (0.134, -2.186, -2.532)
H14: at (-2.368, 0.646, -0.432)
H15: at (-1.388, 1.782, -1.386)
H16: at (-1.528, -0.154, 1.701)
H17: at (0.318, -0.229, 3.358)
H18: at (2.927, 1.575, 0.756)
H19: at (1.202, 1.719, -1.019)

SMILES: COOCc1ccncc1

C1: at (1.012, 1.959, 1.167)
S2: at (-0.299, 2.231, 0.020)
O3: at (-1.113, 3.309, 0.506)
O4: at (0.250, 2.298, -1.303)
C5: at (-1.305, 0.724, 0.091)
S6: at (-2.162, 0.570, 1.675)
C7: at (-0.496, -0.500, -0.247)
C8: at (-0.265, -0.798, -1.591)
C9: at (0.506, -1.897, -1.944)
C10: at (1.055, -2.710, -0.958)
C11: at (0.829, -2.418, 0.381)
C12: at (0.058, -1.317, 0.737)
H13: at (1.565, 2.895, 1.188)
H14: at (1.638, 1.149, 0.808)
H15: at (0.589, 1.744, 2.144)
H16: at (-2.028, 0.920, -0.704)
H17: at (-2.622, 1.827, 1.672)
H18: at (-0.679, -0.156, -2.356)
H19: at (0.678, -2.117, -2.987)
H20: at (1.654, -3.567, -1.233)
H21: at (1.248, -3.048, 1.153)
H22: at (-0.114, -1.100, 1.783)

SMILES: CS(=O)(=O)[C@H](S)c1ccccc1

C1: at (-4.258, -2.094, 1.633)
P2: at (-2.567, -2.477, 1.031)
C3: at (-1.623, -2.218, 2.591)
C4: at (-2.214, -0.901, 0.193)
C5: at (-1.042, -0.582, -0.386)
C6: at (0.076, -1.520, -0.473)
N7: at (1.287, -1.273, -0.812)
C8: at (1.708, 0.060, -1.003)
C9: at (1.528, 1.054, -0.040)
C10: at (2.024, 2.336, -0.241)
C11: at (2.700, 2.659, -1.417)
N12: at (3.132, 3.969, -1.658)
C13: at (2.890, 1.660, -2.375)
C14: at (2.421, 0.374, -2.159)
H15: at (-4.939, -2.039, 0.786)
H16: at (-4.595, -2.899, 2.284)
H17: at (-4.292, -1.154, 2.185)
H18: at (-1.865, -3.021, 3.288)
H19: at (-0.556, -2.262, 2.379)
H20: at (-1.857, -1.258, 3.051)
H21: at (-3.017, -0.171, 0.160)
H22: at (-0.911, 0.392, -0.840)
H23: at (-0.164, -2.565, -0.283)
H24: at (1.019, 0.813, 0.884)
H25: at (1.884, 3.091, 0.520)
H26: at (3.307, 4.501, -0.821)
H27: at (3.911, 4.031, -2.292)
H28: at (3.419, 1.893, -3.291)
H29: at (2.597, -0.402, -2.891)

SMILES: CP(C)/C=C\C=N/c1ccc(N)cc1

O1: at (-0.017, -3.316, -0.951)
N2: at (0.764, -3.219, -1.889)
O3: at (1.099, -4.144, -2.619)
C4: at (1.362, -1.937, -2.200)
C5: at (1.121, -0.788, -1.551)
C6: at (0.252, -0.513, -0.430)
C7: at (0.147, 0.741, 0.060)
C8: at (-0.709, 1.066, 1.174)
C9: at (-0.817, 2.310, 1.649)
N10: at (-1.686, 2.601, 2.773)
O11: at (-1.713, 3.773, 3.133)
O12: at (-2.322, 1.691, 3.283)
H13: at (2.038, -2.016, -3.033)
H14: at (1.670, 0.062, -1.940)
H15: at (-0.313, -1.321, 0.007)
H16: at (0.720, 1.545, -0.390)
H17: at (-1.285, 0.281, 1.646)
H18: at (-0.309, 3.186, 1.281)

SMILES: O=[N+]([O-])\C=C/C=C/C=C/[N+](=O)[O-]

C1: at (1.102, -2.991, 1.342)
C2: at (0.169, -2.278, 0.407)
O3: at (-0.665, -2.850, -0.256)
C4: at (0.307, -0.771, 0.314)
N5: at (1.293, -0.214, 1.020)
C6: at (1.407, 1.113, 0.930)
C7: at (0.549, 1.877, 0.154)
C8: at (-0.453, 1.206, -0.542)
B9: at (-1.534, 1.891, -1.468)
O10: at (-1.515, 3.239, -1.613)
O11: at (-2.448, 1.113, -2.085)
N12: at (-0.567, -0.131, -0.460)
H13: at (0.999, -2.594, 2.350)
H14: at (2.134, -2.816, 1.044)
H15: at (0.874, -4.051, 1.323)
H16: at (2.208, 1.566, 1.500)
H17: at (0.644, 2.950, 0.090)
H18: at (-2.212, 3.553, -2.193)
H19: at (-2.291, 0.188, -1.855)

SMILES: CC(=O)c1nccc(B(O)O)n1

O1: at (3.047, -2.381, -0.135)
C2: at (2.498, -1.533, 0.522)
C3: at (1.977, -0.226, -0.053)
C4: at (0.480, -0.322, -0.106)
C5: at (-0.338, 0.388, 0.680)
C6: at (-1.803, 0.336, 0.695)
C7: at (-2.546, -0.511, -0.136)
C8: at (-3.930, -0.524, -0.089)
C9: at (-4.592, 0.316, 0.801)
Cl10: at (-6.319, 0.299, 0.859)
C11: at (-3.884, 1.165, 1.638)
C12: at (-2.496, 1.168, 1.577)
C13: at (2.579, 0.033, -1.424)
C14: at (4.062, 0.269, -1.339)
O15: at (4.682, 0.451, -0.325)
O16: at (4.633, 0.283, -2.558)
H17: at (2.297, -1.682, 1.596)
H18: at (2.262, 0.567, 0.642)
H19: at (0.080, -1.034, -0.822)
H20: at (0.107, 1.087, 1.381)
H21: at (-2.044, -1.171, -0.830)
H22: at (-4.499, -1.179, -0.732)
H23: at (-4.412, 1.810, 2.324)
H24: at (-1.941, 1.829, 2.229)
H25: at (2.402, -0.806, -2.095)
H26: at (2.127, 0.915, -1.880)
H27: at (5.573, 0.453, -2.417)

SMILES: O=C[C@H](/C=C/c1ccc(Cl)cc1)CC(=O)O

N1: at (-2.607, -0.475, -1.307)
C2: at (-1.455, 0.032, -1.508)
C3: at (-0.414, 0.029, -0.469)
C4: at (-0.648, -0.549, 0.782)
C5: at (0.343, -0.552, 1.748)
C6: at (1.565, 0.031, 1.448)
F7: at (2.528, 0.025, 2.383)
C8: at (1.831, 0.613, 0.224)
C9: at (0.825, 0.608, -0.736)
H10: at (-3.185, -0.381, -2.138)
H11: at (-1.167, 0.496, -2.455)
H12: at (-1.613, -0.993, 0.976)
H13: at (0.189, -0.992, 2.722)
H14: at (2.799, 1.053, 0.036)
H15: at (1.008, 1.056, -1.704)

SMILES: N=Cc1ccc(F)cc1